# (NaI)3 clusters (machine-learned potential, ±0.05 eV), calculated

| isomer | shape | neighbours per atom | relative energy (eV) |
| --- | --- | --- | --- |
| A | flat | 2.0 | 0.0 |
| B | flat | 2.3 | 0.0 |
| C | compact | 2.7 | 0.1 |

Isomer A (Å):
6
Na3I3
I       0.960      1.398      4.021
I       1.819     -0.026     -1.173
I       0.567      5.129      0.064
Na      0.552      3.913      2.677
Na      1.245      2.783     -1.463
Na      1.559     -0.189      1.693

Neighbours:
I: 3 with 2 Na
Na: 3 with 2 I

Isomer B (Å):
6
Na3I3
Na      4.621     -0.726      1.850
Na      1.879      0.295     -2.889
I       2.319     -1.839      3.090
I      -0.542     -0.796     -1.880
Na      1.230     -1.184      0.436
I       4.003      0.093     -0.889

Neighbours:
I: 2 with 2 Na, 1 with 3 Na
Na: 2 with 2 I, 1 with 3 I

Isomer C (Å):
I 5.560 1.069 -1.335
Na 3.141 -0.831 -1.994
Na 5.489 -0.394 1.145
I 2.659 -0.928 1.115
I 1.135 1.120 -2.769
Na 2.652 1.828 -0.400

Neighbours:
I: 2 with 3 Na, 1 with 2 Na
Na: 2 with 3 I, 1 with 2 I